Computed geometry of CCCO[SiH2][SiH3], C3H12OSi2 (gas phase, Å, at the energy minimum)

18
C3H12OSi2
H -3.398 -0.266 1.187
H -0.216 -1.793 -1.270
H 1.966 2.923 0.979
Si 1.853 0.076 -0.402
H 1.804 3.071 -1.416
H 2.490 -0.690 0.697
H 2.327 -0.531 -1.670
O 0.219 -0.024 -0.297
Si 2.417 2.329 -0.296
C -1.940 -1.057 -0.207
H -2.437 -2.024 -0.311
H -2.265 -0.436 -1.043
H 3.886 2.464 -0.387
H -2.001 -1.017 1.956
H -1.845 0.570 1.207
H -0.092 -1.907 0.494
C -2.320 -0.404 1.112
C -0.449 -1.282 -0.332

Rotational constants (GHz): 4.716, 0.893, 0.797